**Electron affinities of radicals, computed (isolated molecules, 298.15 K, ±0.5 kcal/mol)**

| radical | anion | electron affinity (kcal/mol) |
| --- | --- | --- |
| CC#CC[C](N)C#N | CC#CC[C-](N)C#N | 22.8 |
| CC#CCC([NH])C#N | CC#CCC([NH-])C#N | 41.0 |
| CC#CCC([NH])(C#N)Cc1ccccc1 | CC#CCC([NH-])(C#N)Cc1ccccc1 | 45.2 |
| CC#CC([NH])(C#N)Cc1ccc(N)cc1 | CC#CC([NH-])(C#N)Cc1ccc(N)cc1 | 45.4 |
| CC#CC([NH])(C#N)COC | CC#CC([NH-])(C#N)COC | 45.6 |
| CC#CC(N)(C#N)Cc1ccc([NH])cc1 | CC#CC(N)(C#N)Cc1ccc([NH-])cc1 | 45.8 |
| CC(=O)CC(C)([NH])C#N | CC(=O)CC(C)([NH-])C#N | 47.7 |
| CC#CCC([NH])(C#N)CF | CC#CCC([NH-])(C#N)CF | 48.5 |
| CC(=O)C(C)([NH])C#N | CC(=O)C(C)([NH-])C#N | 49.7 |
| CC#CC([NH])(C#N)CC(F)(F)F | CC#CC([NH-])(C#N)CC(F)(F)F | 50.3 |
| CC(=O)CC([NH])(C#N)c1ccco1 | CC(=O)CC([NH-])(C#N)c1ccco1 | 52.1 |
| CC(=O)C([NH])(C#N)Cc1ccco1 | CC(=O)C([NH-])(C#N)Cc1ccco1 | 52.6 |
| CC(=O)C([NH])(C#N)CCc1ccccc1 | CC(=O)C([NH-])(C#N)CCc1ccccc1 | 52.8 |
| [CH2]C(=O)CCC(N)(C#N)CCO | [CH2-]C(=O)CCC(N)(C#N)CCO | 54.5 |
| [CH2]C(=O)CC(C)(N)C#N | [CH2-]C(=O)CC(C)(N)C#N | 57.5 |
| CC(=O)CCC([NH])(C#N)CCO | CC(=O)CCC([NH-])(C#N)CCO | 58.2 |
| [CH2]C(=O)CC(N)(C#N)c1ccco1 | [CH2-]C(=O)CC(N)(C#N)c1ccco1 | 58.2 |
| CC(=O)[CH]C(C)(N)C#N | CC(=O)[CH-]C(C)(N)C#N | 59.6 |
| [CH2]C(=O)C(C)(N)C#N | [CH2-]C(=O)C(C)(N)C#N | 60.5 |
| [CH2]C(=O)C(N)(C#N)Cc1ccco1 | [CH2-]C(=O)C(N)(C#N)Cc1ccco1 | 61.6 |
| [CH2]C(=O)C(N)(C#N)CCc1ccccc1 | [CH2-]C(=O)C(N)(C#N)CCc1ccccc1 | 63.0 |
| CC(=O)CCC(N)(C#N)CC[O] | CC(=O)CCC(N)(C#N)CC[O-] | 63.0 |
| CC(=O)[CH]C(N)(C#N)c1ccco1 | CC(=O)[CH-]C(N)(C#N)c1ccco1 | 63.2 |
| CC(=O)[CH]CC(N)(C#N)CCO | CC(=O)[CH-]CC(N)(C#N)CCO | 65.9 |